Bond dissociation enthalpy by substituent (computed, gas phase, 298.15 K, ±0.7 kcal/mol)

substituent: molecule | product | bond dissociation enthalpy (kcal/mol)
chloro: O=NC(CCl)c1cccs1 | O=N[C](CCl)c1cccs1 + [H] | 65.1
silyl: O=NC(C[SiH3])c1cccs1 | O=N[C](C[SiH3])c1cccs1 + [H] | 65.3
vinyl: C=CCC(N=O)c1cccs1 | C=CC[C](N=O)c1cccs1 + [H] | 65.4
H: CC(N=O)c1cccs1 | C[C](N=O)c1cccs1 + [H] | 65.8
formyl: O=CCC(N=O)c1cccs1 | O=CC[C](N=O)c1cccs1 + [H] | 66.0
4-nitrophenyl: O=NC(Cc1ccc([N+](=O)[O-])cc1)c1cccs1 | O=N[C](Cc1ccc([N+](=O)[O-])cc1)c1cccs1 + [H] | 66.5
methylsulfonyl: CS(=O)(=O)CC(N=O)c1cccs1 | CS(=O)(=O)C[C](N=O)c1cccs1 + [H] | 66.9
ethynyl: C#CCC(N=O)c1cccs1 | C#CC[C](N=O)c1cccs1 + [H] | 67.4